Calculated conformers (gas phase, atoms numbered as in the SMILES, hydrogens last, machine-learned potential, ±0.4 kJ/mol):

CC[C@H](C=O)NC(C)=O

{"conformer": "1", "shape": "C1-C2-C3-C4 64°; C2-C3-C4-O5 -123°; C2-C3-N6-C7 -78°; C3-N6-C7-C8 -174°", "relative_energy_kj_per_mol": 0.0}
{"conformer": "2", "shape": "C1-C2-C3-C4 -175°; C2-C3-C4-O5 -118°; C2-C3-N6-C7 -101°; C3-N6-C7-C8 -170°", "relative_energy_kj_per_mol": 1.9}
{"conformer": "3", "shape": "C1-C2-C3-C4 -70°; C2-C3-C4-O5 -120°; C2-C3-N6-C7 -79°; C3-N6-C7-C8 -174°", "relative_energy_kj_per_mol": 3.4}
{"conformer": "4", "shape": "C1-C2-C3-C4 69°; C2-C3-C4-O5 16°; C2-C3-N6-C7 -119°; C3-N6-C7-C8 174°", "relative_energy_kj_per_mol": 12.4}

CC[C@H](C=O)c1ccc(OC)cc1

{"conformer": "1", "shape": "C1-C2-C3-C4 -175°; C2-C3-C4-O5 -4°; C2-C3-C6-C7 65°; C8-C9-O10-C11 180°", "relative_energy_kj_per_mol": 0.0}
{"conformer": "2", "shape": "C1-C2-C3-C4 -69°; C2-C3-C4-O5 -14°; C2-C3-C6-C7 -112°; C8-C9-O10-C11 -179°", "relative_energy_kj_per_mol": 1.3}
{"conformer": "3", "shape": "C1-C2-C3-C4 70°; C2-C3-C4-O5 7°; C2-C3-C6-C7 -91°; C8-C9-O10-C11 -180°", "relative_energy_kj_per_mol": 4.3}
{"conformer": "4", "shape": "C1-C2-C3-C4 -69°; C2-C3-C4-O5 116°; C2-C3-C6-C7 36°; C8-C9-O10-C11 -180°", "relative_energy_kj_per_mol": 4.6}

CC[C@H](C=O)c1cccs1

{"conformer": "1", "shape": "C1-C2-C3-C4 -174°; C2-C3-C4-O5 -1°; C2-C3-C6-C7 -123°", "relative_energy_kj_per_mol": 0.0}
{"conformer": "2", "shape": "C1-C2-C3-C4 -176°; C2-C3-C4-O5 108°; C2-C3-C6-C7 -134°", "relative_energy_kj_per_mol": 1.8}
{"conformer": "3", "shape": "C1-C2-C3-C4 -70°; C2-C3-C4-O5 -12°; C2-C3-C6-C7 62°", "relative_energy_kj_per_mol": 2.3}
{"conformer": "4", "shape": "C1-C2-C3-C4 70°; C2-C3-C4-O5 6°; C2-C3-C6-C7 90°", "relative_energy_kj_per_mol": 3.8}
{"conformer": "5", "shape": "C1-C2-C3-C4 71°; C2-C3-C4-O5 9°; C2-C3-C6-C7 -91°", "relative_energy_kj_per_mol": 6.8}

CC[C@H](O)C=O

{"conformer": "1", "shape": "C1-C2-C3-O4 -60°; C2-C3-O4-H13 -125°; C2-C3-C5-O6 123°; hydrogen bond O4-H···O6 2.05 Å", "relative_energy_kj_per_mol": 0.0}
{"conformer": "2", "shape": "C1-C2-C3-O4 61°; C2-C3-O4-H13 -127°; C2-C3-C5-O6 125°; hydrogen bond O4-H···O6 2.06 Å", "relative_energy_kj_per_mol": 0.6}
{"conformer": "3", "shape": "C1-C2-C3-O4 -167°; C2-C3-O4-H13 -126°; C2-C3-C5-O6 123°; hydrogen bond O4-H···O6 2.03 Å", "relative_energy_kj_per_mol": 4.5}
{"conformer": "4", "shape": "C1-C2-C3-O4 -65°; C2-C3-O4-H13 62°; C2-C3-C5-O6 -55°", "relative_energy_kj_per_mol": 13.7}
{"conformer": "5", "shape": "C1-C2-C3-O4 56°; C2-C3-O4-H13 62°; C2-C3-C5-O6 -45°", "relative_energy_kj_per_mol": 14.9}

14
CC[C@H](O)C=O conformer 1, 0.0 kJ/mol
C -1.480 -0.752 0.903
C -0.789 0.012 -0.216
C 0.729 -0.071 -0.097
O 1.173 0.471 1.118
C 1.379 0.639 -1.254
O 2.168 1.541 -1.092
H -1.185 -0.353 1.870
H -2.563 -0.678 0.813
H -1.209 -1.808 0.874
H -1.087 -0.387 -1.189
H -1.077 1.065 -0.189
H 1.026 -1.127 -0.165
H 1.824 1.147 0.888
H 1.094 0.302 -2.263

14
CC[C@H](O)C=O conformer 2, 0.6 kJ/mol
C 1.556 0.072 -0.357
C 0.220 0.679 -0.758
C -0.907 0.331 0.212
O -0.637 0.810 1.501
C -1.137 -1.157 0.244
O -1.107 -1.792 1.271
H 1.518 -1.018 -0.359
H 1.834 0.396 0.643
H 2.340 0.377 -1.047
H -0.072 0.348 -1.758
H 0.295 1.766 -0.794
H -1.837 0.776 -0.167
H -0.726 0.054 2.096
H -1.338 -1.643 -0.725

14
CC[C@H](O)C=O conformer 3, 4.5 kJ/mol
C 0.927 0.719 1.322
C -0.418 0.537 0.631
C -0.306 0.068 -0.819
O -1.538 0.203 -1.473
C 0.165 -1.361 -0.901
O -0.482 -2.213 -1.465
H 1.560 1.411 0.766
H 0.789 1.125 2.322
H 1.470 -0.220 1.426
H -0.954 1.485 0.602
H -1.049 -0.164 1.179
H 0.457 0.679 -1.323
H -1.745 -0.664 -1.845
H 1.125 -1.603 -0.422

14
CC[C@H](O)C=O conformer 4, 13.7 kJ/mol
C 0.170 -1.020 -1.460
C 0.691 -0.226 -0.272
C -0.429 0.272 0.630
O -1.285 1.211 0.001
C 0.134 0.979 1.844
O 0.928 0.465 2.590
H -0.444 -0.405 -2.119
H 0.991 -1.406 -2.060
H -0.431 -1.868 -1.129
H 1.350 -0.842 0.340
H 1.270 0.634 -0.614
H -1.003 -0.587 0.999
H -1.706 0.786 -0.748
H -0.236 2.006 1.999